Effects of one substituent, calculated (gas phase, 298.15 K, ±0.03 eV)

Bond dissociation enthalpy

substituent,molecule,product,bond dissociation enthalpy (eV)
amino,CS(=O)(=O)c1ccc2ccc(N)nc2c1,CS(=O)(=O)c1[c]c2nc(N)ccc2cc1 + [H],5.044
aminomethyl,CS(=O)(=O)c1ccc2ccc(CN)nc2c1,CS(=O)(=O)c1[c]c2nc(CN)ccc2cc1 + [H],5.046
methyl,Cc1ccc2ccc(S(C)(=O)=O)cc2n1,Cc1ccc2ccc(S(C)(=O)=O)[c]c2n1 + [H],5.049
hydroxymethyl,CS(=O)(=O)c1ccc2ccc(CO)nc2c1,CS(=O)(=O)c1[c]c2nc(CO)ccc2cc1 + [H],5.051
mercapto,CS(=O)(=O)c1ccc2ccc(S)nc2c1,CS(=O)(=O)c1[c]c2nc(S)ccc2cc1 + [H],5.056
methoxycarbonyl,COC(=O)c1ccc2ccc(S(C)(=O)=O)cc2n1,COC(=O)c1ccc2ccc(S(C)(=O)=O)[c]c2n1 + [H],5.060
bromo,CS(=O)(=O)c1ccc2ccc(Br)nc2c1,CS(=O)(=O)c1[c]c2nc(Br)ccc2cc1 + [H],5.063
cyano,CS(=O)(=O)c1ccc2ccc(C#N)nc2c1,CS(=O)(=O)c1[c]c2nc(C#N)ccc2cc1 + [H],5.069

substituent,molecule,product,bond dissociation enthalpy (eV)
aminomethyl,NCNc1cccc(CN)c1,NCNc1c[c]cc(CN)c1 + [H],4.868
benzyl,NCNc1cccc(Cc2ccccc2)c1,NCNc1c[c]cc(Cc2ccccc2)c1 + [H],4.868
bromo,NCNc1cccc(Br)c1,NCNc1c[c]cc(Br)c1 + [H],4.875
hydroxy,NCNc1cccc(O)c1,NCNc1c[c]cc(O)c1 + [H],4.878
chloro,NCNc1cccc(Cl)c1,NCNc1c[c]cc(Cl)c1 + [H],4.883
ethynyl,C#Cc1cccc(NCN)c1,C#Cc1c[c]cc(NCN)c1 + [H],4.885
fluoro,NCNc1cccc(F)c1,NCNc1c[c]cc(F)c1 + [H],4.889
nitro,NCNc1cccc([N+](=O)[O-])c1,NCNc1c[c]cc([N+](=O)[O-])c1 + [H],4.907

Hydrolysis of the C(=O)-N bond with O

substituent,molecule,product,reaction enthalpy (eV)
allyl,C=CCCC(=O)N(C)CCO,C=CCCC(=O)O + CNCCO,0.235
ethyl,CCCC(=O)N(C)CCO,CCCC(=O)O + CNCCO,0.235
vinyl,C=CCC(=O)N(C)CCO,C=CCC(=O)O + CNCCO,0.241
trifluoromethyl,CN(CCO)C(=O)CC(F)(F)F,CNCCO + O=C(O)CC(F)(F)F,0.275
4-chlorophenyl,CN(CCO)C(=O)Cc1ccc(Cl)cc1,CNCCO + O=C(O)Cc1ccc(Cl)cc1,0.327
aminomethyl,CN(CCO)C(=O)CCN,CNCCO + NCCC(=O)O,0.330
methylthio,CSCC(=O)N(C)CCO,CNCCO + CSCC(=O)O,0.336
methylsulfonyl,CN(CCO)C(=O)CS(C)(=O)=O,CNCCO + CS(=O)(=O)CC(=O)O,0.463